Calculated enthalpies of homolysis (gas phase, 298.15 K, ±2 kJ/mol):

NC(Cl)C(=O)NCCO:

bond	radicals formed	enthalpy of homolysis (kJ/mol)
C-Cl	N[CH]C(=O)NCCO + [Cl]	307
C-C	[CH2]NC(=O)C(N)Cl + [CH2]O	346
C-N	[NH2] + O=C([CH]Cl)NCCO	350
C-C	N[CH]Cl + O=[C]NCCO	351
C-H	N[C](Cl)C(=O)NCCO + [H]	353
C-H	NC(Cl)C(=O)N[CH]CO + [H]	396
C-H	NC(Cl)C(=O)NC[CH]O + [H]	404
C-O	[CH2]CNC(=O)C(N)Cl + [OH]	404
C-N	[NH]C(=O)C(N)Cl + [CH2]CO	418
C-N	NC(Cl)[C]=O + [NH]CCO	419
N-H	[NH]C(Cl)C(=O)NCCO + [H]	440
O-H	NC(Cl)C(=O)NCC[O] + [H]	445
N-H	NC(Cl)C(=O)[N]CCO + [H]	455

NC(Cl)C(=O)NCO:

bond	radicals formed	enthalpy of homolysis (kJ/mol)
C-Cl	N[CH]C(=O)NCO + [Cl]	300
C-N	[NH2] + O=C([CH]Cl)NCO	347
C-H	N[C](Cl)C(=O)NCO + [H]	350
C-C	N[CH]Cl + O=[C]NCO	350
C-O	[CH2]NC(=O)C(N)Cl + [OH]	388
C-H	NC(Cl)C(=O)N[CH]O + [H]	402
C-N	[NH]C(=O)C(N)Cl + [CH2]O	415
C-N	NC(Cl)[C]=O + [NH]CO	420
N-H	[NH]C(Cl)C(=O)NCO + [H]	439
O-H	NC(Cl)C(=O)NC[O] + [H]	451
N-H	NC(Cl)C(=O)[N]CO + [H]	459

NC(Cl)C(=O)NCS:

bond	radicals formed	enthalpy of homolysis (kJ/mol)
C-S	[CH2]NC(=O)C(N)Cl + [SH]	286
C-Cl	N[CH]C(=O)NCS + [Cl]	300
C-N	[NH2] + O=C([CH]Cl)NCS	346
C-C	N[CH]Cl + O=[C]NCS	348
C-H	N[C](Cl)C(=O)NCS + [H]	349
S-H	NC(Cl)C(=O)NC[S] + [H]	369
C-N	[NH]C(=O)C(N)Cl + [CH2]S	381
C-H	NC(Cl)C(=O)N[CH]S + [H]	385
C-N	NC(Cl)[C]=O + [NH]CS	414
N-H	[NH]C(Cl)C(=O)NCS + [H]	435
N-H	NC(Cl)C(=O)[N]CS + [H]	449

NC(Cl)C(=O)NC[N+](=O)[O-]:

bond	radicals formed	enthalpy of homolysis (kJ/mol)
C-N	[CH2]NC(=O)C(N)Cl + O=[N+][O-]	226
C-Cl	N[CH]C(=O)NC[N+](=O)[O-] + [Cl]	277
C-N	[NH2] + O=C([CH]Cl)NC[N+](=O)[O-]	344
C-H	N[C](Cl)C(=O)NC[N+](=O)[O-] + [H]	345
C-C	N[CH]Cl + O=[C]NC[N+](=O)[O-]	352
C-H	NC(Cl)C(=O)N[CH][N+](=O)[O-] + [H]	370
C-N	[NH]C(=O)C(N)Cl + [CH2][N+](=O)[O-]	405
C-N	NC(Cl)[C]=O + [NH]C[N+](=O)[O-]	408
N-H	[NH]C(Cl)C(=O)NC[N+](=O)[O-] + [H]	436
N-H	NC(Cl)C(=O)[N]C[N+](=O)[O-] + [H]	471

NC(Cl)C(=O)NCc1ccccc1:

bond	radicals formed	enthalpy of homolysis (kJ/mol)
C-Cl	N[CH]C(=O)NCc1ccccc1 + [Cl]	308
C-C	N[CH]Cl + O=[C]NCc1ccccc1	349
C-N	[NH2] + O=C([CH]Cl)NCc1ccccc1	350
C-H	N[C](Cl)C(=O)NCc1ccccc1 + [H]	355
C-N	[NH]C(=O)C(N)Cl + [CH2]c1ccccc1	358
C-H	NC(Cl)C(=O)N[CH]c1ccccc1 + [H]	359
C-C	[CH2]NC(=O)C(N)Cl + [c]1ccccc1	405
C-N	NC(Cl)[C]=O + [NH]Cc1ccccc1	421
N-H	[NH]C(Cl)C(=O)NCc1ccccc1 + [H]	436
N-H	NC(Cl)C(=O)[N]Cc1ccccc1 + [H]	455
C-H	NC(Cl)C(=O)NCc1[c]cccc1 + [H]	471
C-H	NC(Cl)C(=O)NCc1c[c]ccc1 + [H]	472
C-H	NC(Cl)C(=O)NCc1cc[c]cc1 + [H]	472

NC(F)C(=O)NCC(F)(F)F:

bond	radicals formed	enthalpy of homolysis (kJ/mol)
C-C	N[CH]F + O=[C]NCC(F)(F)F	363
C-H	N[C](F)C(=O)NCC(F)(F)F + [H]	368
C-N	[NH2] + O=C([CH]F)NCC(F)(F)F	370
C-C	[CH2]NC(=O)C(N)F + F[C](F)F	386
C-H	NC(F)C(=O)N[CH]C(F)(F)F + [H]	398
C-N	[NH]C(=O)C(N)F + [CH2]C(F)(F)F	412
C-N	NC(F)[C]=O + [NH]CC(F)(F)F	415
N-H	[NH]C(F)C(=O)NCC(F)(F)F + [H]	428
C-F	N[CH]C(=O)NCC(F)(F)F + [F]	435
N-H	NC(F)C(=O)[N]CC(F)(F)F + [H]	461
C-F	NC(F)C(=O)NC[C](F)F + [F]	535

NC(F)C(=O)NCC1CC1:

bond	radicals formed	enthalpy of homolysis (kJ/mol)
C-C	N[CH]F + O=[C]NCC1CC1	359
C-H	N[C](F)C(=O)NCC1CC1 + [H]	370
C-N	[NH2] + O=C([CH]F)NCC1CC1	371
C-H	NC(F)C(=O)N[CH]C1CC1 + [H]	387
C-C	[CH2]NC(=O)C(N)F + [CH]1CC1	388
C-N	[NH]C(=O)C(N)F + [CH2]C1CC1	400
C-N	NC(F)[C]=O + [NH]CC1CC1	415
C-F	N[CH]C(=O)NCC1CC1 + [F]	422
N-H	[NH]C(F)C(=O)NCC1CC1 + [H]	425
C-H	NC(F)C(=O)NC[C]1CC1 + [H]	449
C-H	NC(F)C(=O)NCC1[CH]C1 + [H]	457
N-H	NC(F)C(=O)[N]CC1CC1 + [H]	458

NC(F)C(=O)NCC=O:

bond	radicals formed	enthalpy of homolysis (kJ/mol)
C-C	[CH2]NC(=O)C(N)F + [CH]=O	322
C-H	NC(F)C(=O)N[CH]C=O + [H]	338
C-C	N[CH]F + O=[C]NCC=O	360
C-H	N[C](F)C(=O)NCC=O + [H]	368
C-N	[NH2] + O=CCNC(=O)[CH]F	368
C-N	[NH]C(=O)C(N)F + [CH2]C=O	380
C-H	NC(F)C(=O)NC[C]=O + [H]	381
C-N	NC(F)[C]=O + [NH]CC=O	415
N-H	[NH]C(F)C(=O)NCC=O + [H]	427
C-F	N[CH]C(=O)NCC=O + [F]	434
N-H	NC(F)C(=O)[N]CC=O + [H]	465